## Conformers of CC(=O)NC[C@@H](C(C)=O)C(=O)NCO, computed (isolated molecules, atoms numbered as in the SMILES, hydrogens last, ±0.4 kJ/mol)

conformer: shape | relative energy (kJ/mol)
- 1: C1-C2-N4-C5 -180°; C2-N4-C5-C6 -111°; N4-C5-C6-C7 -69°; C5-C6-C7-C8 -155°; C5-C6-C10-O11 -154°; hydrogen bond N4-H···O9 2.26 Å; hydrogen bond N12-H···O3 1.91 Å; hydrogen bond O14-H···O11 2.25 Å | 0.00
- 2: C1-C2-N4-C5 -166°; C2-N4-C5-C6 88°; N4-C5-C6-C7 -180°; C5-C6-C7-C8 -143°; C5-C6-C10-O11 92°; hydrogen bond N12-H···O9 2.27 Å; hydrogen bond O14-H···O3 1.90 Å | 10.55
- 3: C1-C2-N4-C5 172°; C2-N4-C5-C6 -79°; N4-C5-C6-C7 158°; C5-C6-C7-C8 -85°; C5-C6-C10-O11 74°; hydrogen bond N12-H···O9 1.93 Å; hydrogen bond O14-H···O11 2.28 Å | 13.11
- 4: C1-C2-N4-C5 171°; C2-N4-C5-C6 -78°; N4-C5-C6-C7 151°; C5-C6-C7-C8 -53°; C5-C6-C10-O11 42°; hydrogen bond N12-H···O9 1.89 Å; hydrogen bond O14-H···O11 2.25 Å | 14.94
- 5: C1-C2-N4-C5 179°; C2-N4-C5-C6 70°; N4-C5-C6-C7 47°; C5-C6-C7-C8 -119°; C5-C6-C10-O11 86°; hydrogen bond N12-H···O9 2.07 Å; hydrogen bond O14-H···O11 2.28 Å | 21.22